Bond strengths (calculated, gas phase, 298.15 K, some bonds left out, machine-learned potential, ±0.5 kcal/mol)

CC(=O)Nc1ccc2ccc(C3CC3)cc2n1:

{"bond": "C-C", "radicals_formed": "methyl radical, [CH3] + O=[C]Nc1ccc2ccc(C3CC3)cc2n1", "bond_dissociation_enthalpy_kcal_per_mol": 88.3}
{"bond": "C-N", "radicals_formed": "acetyl radical, C[C]=O + [NH]c1ccc2ccc(C3CC3)cc2n1", "bond_dissociation_enthalpy_kcal_per_mol": 87.1}
{"bond": "C-N", "radicals_formed": "CC([NH])=O + [c]1ccc2ccc(C3CC3)cc2n1", "bond_dissociation_enthalpy_kcal_per_mol": 110.0}
{"bond": "C-C", "radicals_formed": "CC(=O)Nc1ccc2cc[c]cc2n1 + [CH]1CC1", "bond_dissociation_enthalpy_kcal_per_mol": 113.1}
{"bond": "C-H", "radicals_formed": "[CH2]C(=O)Nc1ccc2ccc(C3CC3)cc2n1 + hydrogen atom, [H]", "bond_dissociation_enthalpy_kcal_per_mol": 97.9}
{"bond": "N-H", "radicals_formed": "CC(=O)[N]c1ccc2ccc(C3CC3)cc2n1 + hydrogen atom, [H]", "bond_dissociation_enthalpy_kcal_per_mol": 104.2}
{"bond": "C-H", "radicals_formed": "CC(=O)Nc1[c]cc2ccc(C3CC3)cc2n1 + hydrogen atom, [H]", "bond_dissociation_enthalpy_kcal_per_mol": 114.0}
{"bond": "C-H", "radicals_formed": "CC(=O)Nc1c[c]c2ccc(C3CC3)cc2n1 + hydrogen atom, [H]", "bond_dissociation_enthalpy_kcal_per_mol": 112.6}
{"bond": "C-H", "radicals_formed": "CC(=O)Nc1ccc2[c]cc(C3CC3)cc2n1 + hydrogen atom, [H]", "bond_dissociation_enthalpy_kcal_per_mol": 112.7}
{"bond": "C-H", "radicals_formed": "CC(=O)Nc1ccc2c[c]c(C3CC3)cc2n1 + hydrogen atom, [H]", "bond_dissociation_enthalpy_kcal_per_mol": 112.4}
{"bond": "C-H", "radicals_formed": "CC(=O)Nc1ccc2ccc([C]3CC3)cc2n1 + hydrogen atom, [H]", "bond_dissociation_enthalpy_kcal_per_mol": 97.0}
{"bond": "C-H", "radicals_formed": "CC(=O)Nc1ccc2ccc(C3[CH]C3)cc2n1 + hydrogen atom, [H]", "bond_dissociation_enthalpy_kcal_per_mol": 109.0}
{"bond": "C-H", "radicals_formed": "CC(=O)Nc1ccc2ccc(C3CC3)[c]c2n1 + hydrogen atom, [H]", "bond_dissociation_enthalpy_kcal_per_mol": 114.5}

FC(F)(F)c1cccnc1Cl:

{"bond": "C-F", "radicals_formed": "fluorine atom, [F] + F[C](F)c1cccnc1Cl", "bond_dissociation_enthalpy_kcal_per_mol": 119.2}
{"bond": "C-C", "radicals_formed": "F[C](F)F + Clc1[c]cccn1", "bond_dissociation_enthalpy_kcal_per_mol": 108.0}
{"bond": "C-Cl", "radicals_formed": "FC(F)(F)c1[c]nccc1 + chlorine atom, [Cl]", "bond_dissociation_enthalpy_kcal_per_mol": 90.6}
{"bond": "C-H", "radicals_formed": "FC(F)(F)c1[c]ccnc1Cl + hydrogen atom, [H]", "bond_dissociation_enthalpy_kcal_per_mol": 113.9}
{"bond": "C-H", "radicals_formed": "FC(F)(F)c1c[c]cnc1Cl + hydrogen atom, [H]", "bond_dissociation_enthalpy_kcal_per_mol": 114.8}
{"bond": "C-H", "radicals_formed": "FC(F)(F)c1cc[c]nc1Cl + hydrogen atom, [H]", "bond_dissociation_enthalpy_kcal_per_mol": 108.8}

O=C(O)C1CC2CCCC1C2:

{"bond": "C-O", "radicals_formed": "O=[C]C1CC2CCCC1C2 + hydroxyl radical, [OH]", "bond_dissociation_enthalpy_kcal_per_mol": 109.1}
{"bond": "C-C", "radicals_formed": "O=[C]O + [CH]1CC2CCCC1C2", "bond_dissociation_enthalpy_kcal_per_mol": 91.4}
{"bond": "O-H", "radicals_formed": "[O]C(=O)C1CC2CCCC1C2 + hydrogen atom, [H]", "bond_dissociation_enthalpy_kcal_per_mol": 108.9}
{"bond": "C-H", "radicals_formed": "O=C(O)[C]1CC2CCCC1C2 + hydrogen atom, [H]", "bond_dissociation_enthalpy_kcal_per_mol": 89.6}
{"bond": "C-H", "radicals_formed": "O=C(O)C1[CH]C2CCCC1C2 + hydrogen atom, [H]", "bond_dissociation_enthalpy_kcal_per_mol": 99.7}
{"bond": "C-H", "radicals_formed": "O=C(O)C1C[C]2CCCC1C2 + hydrogen atom, [H]", "bond_dissociation_enthalpy_kcal_per_mol": 103.0}
{"bond": "C-H", "radicals_formed": "O=C(O)C1CC2[CH]CCC1C2 + hydrogen atom, [H]", "bond_dissociation_enthalpy_kcal_per_mol": 99.1}
{"bond": "C-H", "radicals_formed": "O=C(O)C1CC2C[CH]CC1C2 + hydrogen atom, [H]", "bond_dissociation_enthalpy_kcal_per_mol": 97.4}
{"bond": "C-H", "radicals_formed": "O=C(O)C1CC2CC[CH]C1C2 + hydrogen atom, [H]", "bond_dissociation_enthalpy_kcal_per_mol": 99.1}
{"bond": "C-H", "radicals_formed": "O=C(O)C1CC2CCC[C]1C2 + hydrogen atom, [H]", "bond_dissociation_enthalpy_kcal_per_mol": 103.0}
{"bond": "C-H", "radicals_formed": "O=C(O)C1CC2[CH]C1CCC2 + hydrogen atom, [H]", "bond_dissociation_enthalpy_kcal_per_mol": 101.9}

[O-][O+]=CCCO:

{"bond": "C-C", "radicals_formed": "[CH2]C=[O+][O-] + [CH2]O", "bond_dissociation_enthalpy_kcal_per_mol": 52.9}
{"bond": "C-O", "radicals_formed": "[CH2]CC=[O+][O-] + hydroxyl radical, [OH]", "bond_dissociation_enthalpy_kcal_per_mol": 94.4}
{"bond": "C-H", "radicals_formed": "[O-][O+]=[C]CCO + hydrogen atom, [H]", "bond_dissociation_enthalpy_kcal_per_mol": 108.0}
{"bond": "C-H", "radicals_formed": "[O-][O+]=C[CH]CO + hydrogen atom, [H]", "bond_dissociation_enthalpy_kcal_per_mol": 67.2}
{"bond": "C-H", "radicals_formed": "[O-][O+]=CC[CH]O + hydrogen atom, [H]", "bond_dissociation_enthalpy_kcal_per_mol": 95.0}
{"bond": "O-H", "radicals_formed": "[O]CCC=[O+][O-] + hydrogen atom, [H]", "bond_dissociation_enthalpy_kcal_per_mol": 104.4}